**Bonds broken and formed (calculated, isolated molecules, 298.15 K, bond dissociation enthalpies in kJ/mol, ±2 kJ/mol)**

CS(=O)(=O)C(CO)OP(=O)(O)O + hydrogen ([H][H]) → methanol (CO) + CS(=O)(=O)COP(=O)(O)O: ΔH -10 kJ/mol
  broken: C-C in CS(=O)(=O)C(CO)OP(=O)(O)O 366, H-H in hydrogen ([H][H]) 435
  formed: C-H in methanol (CO) 402, C-H in CS(=O)(=O)COP(=O)(O)O 409

N#Cc1ccc(C(O)COP(=O)(O)O)cc1 + hydrogen chloride (Cl) → O=P(O)(O)OCC(O)c1ccc(Cl)cc1 + hydrogen cyanide (C#N): ΔH 59 kJ/mol
  broken: C-C in N#Cc1ccc(C(O)COP(=O)(O)O)cc1 561, Cl-H in hydrogen chloride (Cl) 431
  formed: C-Cl in O=P(O)(O)OCC(O)c1ccc(Cl)cc1 405, C-H in hydrogen cyanide (C#N) 528

NC(=O)C(O)COP(=O)(O)O + hydrogen bromide (Br) → NC(=O)C(Br)COP(=O)(O)O + water (O): ΔH -9 kJ/mol
  broken: C-O in NC(=O)C(O)COP(=O)(O)O 391, Br-H in hydrogen bromide (Br) 365
  formed: C-Br in NC(=O)C(Br)COP(=O)(O)O 269, O-H in water (O) 496